Isomers of C8H10OS (calculated, isolated molecules, 298.15 K, machine-learned potential, ±0.8 kJ/mol)

{"isomer": "C=C/C=C(\\S)C(=O)C(=C)C", "delta_h_relative_to_the_lowest_isomer_listed_kj_per_mol": 0}
{"isomer": "C=C/C=C(/S)C(=O)C(=C)C", "delta_h_relative_to_the_lowest_isomer_listed_kj_per_mol": 15}